Tautomers, calculated (isolated molecules, 298.15 K, machine-learned potential, ±0.2 kcal/mol):

tautomer A: tautomer B, ΔH (A to B) (kcal/mol), ΔG (A to B) (kcal/mol)
NC(O)=CBr: N=C(O)CBr, -10.8, -10.6
NC(=O)CBr: N=C(O)CBr, 12.1, 12.6
C=C(O)OC(CF)CCSC: CSCCC(CF)OC(C)=O, -27.3, -27.7